Reaction enthalpies from bond strengths (calculated, isolated molecules, 298.15 K, bond dissociation enthalpies in kJ/mol, from a machine-learned potential, ±2 kJ/mol)

FCCBr + ammonia, N -> NC(F)CBr + hydrogen, [H][H]
Broken: C-H in FCCBr 402.3, N-H in ammonia, N 448.6
Formed: C-N in NC(F)CBr 388.4, H-H in hydrogen, [H][H] 435.4
ΔH = 850.9 - 823.8 = 27.1 kJ/mol

COC(=O)CC(C)C[N+](=O)[O-] + hydrogen bromide, Br -> bromomethane, CBr + CC(CC(=O)O)C[N+](=O)[O-]
Broken: C-O in COC(=O)CC(C)C[N+](=O)[O-] 373.7, Br-H in hydrogen bromide, Br 364.7
Formed: C-Br in bromomethane, CBr 293.5, O-H in CC(CC(=O)O)C[N+](=O)[O-] 464.6
ΔH = 738.4 - 758.1 = -19.7 kJ/mol

CS(=O)(=O)CNC(=O)OCC(N)=O + hydrogen bromide, Br -> NBr + CS(=O)(=O)CNC(=O)OCC=O
Broken: N-C in CS(=O)(=O)CNC(=O)OCC(N)=O 412.2, Br-H in hydrogen bromide, Br 364.7
Formed: N-Br in NBr 217.8, C-H in CS(=O)(=O)CNC(=O)OCC=O 378.2
ΔH = 776.9 - 596.0 = 180.9 kJ/mol